Geometry (computed, gas phase, Å, at the energy minimum)

**O/N=C/[C@@H]1CCC[C@H](CCc2ccnc3c(B(O)O)ccnc23)C1, C17H22BN3O3**

Rotational constants (GHz): 0.374, 0.113, 0.110

46
O/N=C/[C@@H]1CCC[C@H](CCc2ccnc3c(B(O)O)ccnc23)C1
C 0.9584 1.1760 -3.3377
C -2.1482 -0.4241 2.4963
H 3.1969 -3.0981 2.0288
C -2.3162 0.0062 -0.6972
H -3.4183 -1.4831 0.3906
H -1.2777 2.4994 -1.0484
H -2.9895 -0.1089 -1.5513
H -1.6461 1.8309 -2.6242
O 2.0121 -1.0919 5.4059
C -0.9269 0.3703 -1.2121
N -0.1973 -0.7364 3.8614
C -1.4080 -0.2567 3.6802
C 0.3658 -1.4411 2.8370
H -3.1394 0.0042 2.4276
H 0.3038 1.2156 -4.2138
H 4.1653 -2.1740 5.2382
B 2.4988 -1.7768 4.3500
C 1.4586 -2.8420 0.7693
C 0.9612 -0.2363 -2.7661
H -2.7053 0.8371 -0.1015
H 1.1450 2.1609 -1.4555
C -0.4196 -0.6265 -2.2522
N 0.2491 -2.3645 0.5870
H -1.9812 -2.1185 -0.4066
H 1.6777 -0.2905 -1.9402
C -0.3095 -1.6596 1.6103
N -0.5457 4.2909 -2.9357
C 0.4466 2.1836 -2.3024
C -0.9330 1.7819 -1.7951
C 1.6778 -1.9704 3.0131
H 1.1174 -0.7729 5.1783
H -1.8344 0.2956 4.5083
H 1.8821 -3.3991 -0.0583
C -2.3750 -1.2723 0.1509
H -0.3852 -1.6285 -1.8258
H 1.2976 -0.9456 -3.5238
C -1.6167 -1.1229 1.4381
O 3.7397 -2.3406 4.3947
H -1.1264 -0.6438 -3.0900
H 1.9589 1.4586 -3.6722
H -0.2277 0.3595 -0.3658
C 0.4974 3.5659 -2.8694
H 1.4462 3.9465 -3.2462
O -0.2427 5.5343 -3.5202
C 2.2063 -2.6714 1.9549
H -1.0927 5.9788 -3.5091

**O/N=C\[C@@H]1CCC[C@H](CCc2ccnc3c(B(O)O)ccnc23)C1, C17H22BN3O3**

Rotational constants (GHz): 0.528, 0.084, 0.080

46
O/N=C\[C@@H]1CCC[C@H](CCc2ccnc3c(B(O)O)ccnc23)C1
C -0.9489 0.8913 -0.7549
C 4.2074 2.4260 -0.5746
H -3.3584 -4.7377 -0.8248
C -3.0053 1.0544 0.6809
H 1.6454 0.5626 -1.6101
O -5.4582 -4.9421 0.6058
C -4.1254 0.4544 1.2873
C -3.6545 -1.5817 0.3403
H 4.2110 2.8710 0.4205
C 0.3055 0.5450 0.0528
C -2.0356 -3.0841 -1.2572
N 5.7209 0.4949 1.4688
H 2.7501 0.8588 1.2130
O -6.0915 -2.9185 1.6402
H -1.3882 -3.6717 -1.8969
N -1.7077 -1.8212 -1.1039
H -1.0688 1.9725 -0.8241
C -2.1765 0.3116 -0.1239
H 4.1512 0.4868 -1.4548
H 5.3262 1.4027 3.0405
O 4.8946 1.3810 2.1840
H 3.0691 2.5603 -2.3950
H 3.0655 4.0343 -1.4438
H 0.2293 0.9911 1.0498
H -6.2389 -5.2590 1.0644
C 1.6963 2.5179 -0.7442
H 5.9626 -0.3692 -0.2701
H 0.3368 -0.5381 0.1887
H 2.7504 -0.6134 0.2531
H -2.8069 2.1033 0.8550
H 0.8663 2.8969 -1.3425
B -5.2508 -3.6161 0.8478
C -2.5085 -1.0611 -0.3064
C 3.0182 2.9469 -1.3723
C 4.1297 0.9008 -0.4411
C 2.7991 0.4763 0.1917
N -4.4527 -0.8092 1.1360
C -3.1565 -3.6903 -0.6490
C -3.9906 -2.9547 0.1602
H -4.7748 1.0454 1.9213
H -0.8393 0.4913 -1.7630
C 1.6049 0.9998 -0.6039
H 1.6049 2.9659 0.2519
C 5.3188 0.3153 0.2701
H -5.7701 -1.9974 1.6916
H 5.1440 2.7073 -1.0591

**O/N=C/[C@@H]1CCC[C@@H](O)N1, C6H12N2O2**

Rotational constants (GHz): 1.840, 0.983, 0.790

22
O/N=C/[C@@H]1CCC[C@@H](O)N1
H 0.4547 1.3140 2.0044
C 1.5765 -0.0477 0.7778
H -0.2543 -1.5523 -0.7257
H 2.4739 0.0160 1.3929
H 1.3248 -2.1964 1.0050
H 1.9080 -0.1288 -0.2614
H -1.2088 1.9385 0.4352
C -0.2833 1.2926 -1.3292
C 0.7582 -1.2775 1.1505
N -1.2756 -0.1241 0.4788
H 0.3323 2.1337 -1.6467
O -1.3333 -2.4297 0.6995
C 0.7256 1.2024 0.9536
H -1.6832 -2.2063 1.5676
C -0.5085 -1.3539 0.3198
H 1.2742 2.0979 0.6572
H 0.4697 -1.2226 2.2041
H -2.0982 -0.2047 -0.1079
C -0.5649 1.1038 0.1412
O -0.4346 0.9007 -3.4911
N -0.7901 0.5091 -2.1919
H -0.8630 0.2351 -4.0336

**O/N=C/[C@@H]1CCC[C@H](O)N1, C6H12N2O2**

Rotational constants (GHz): 2.593, 0.697, 0.577

22
O/N=C/[C@@H]1CCC[C@H](O)N1
O -1.3394 -3.9653 0.9666
N 1.0460 -0.3201 0.1588
C 1.4584 1.0714 0.2674
H -0.4723 -2.4901 -0.6661
N -1.1309 -2.6153 1.2814
H 1.0009 1.5488 -1.7507
C 0.7082 1.8996 -0.7573
H -2.2494 0.1428 -0.4278
C -1.1852 0.2732 -0.6257
H 1.0173 2.9399 -0.6619
H -1.3331 2.3077 -1.3392
H -1.6744 -4.3218 1.7921
H -0.6837 -0.2071 1.4069
H 3.0534 0.7064 -0.7287
H -1.0908 2.1637 0.3916
H 1.2725 1.4773 1.2705
C -0.3853 -0.5252 0.3985
H 1.5781 -0.8556 0.8355
O 2.8532 1.1390 0.1068
C -0.6704 -1.9850 0.2767
C -0.7968 1.7452 -0.5753
H -0.9765 -0.1297 -1.6200

**O/N=C\[C@@H]1CCC[C@H](O)N1, C6H12N2O2**

Rotational constants (GHz): 2.611, 0.782, 0.657

22
O/N=C\[C@@H]1CCC[C@H](O)N1
H 1.9517 0.7370 0.7868
N -0.9742 -0.7236 0.4193
H 2.7550 -0.2534 -0.4173
N -1.9468 1.9822 -1.7544
C -0.6073 0.5197 -0.2628
O -1.1057 2.9755 -1.2222
H -0.5257 1.3625 0.4360
H 0.6476 -0.4298 -1.7145
H -0.6742 -2.9107 1.4122
C 1.3422 -1.3266 0.8166
H 0.0609 -0.3538 2.2380
H 1.0189 1.2752 -1.4370
H -2.2767 0.0250 -1.6511
O -0.5060 -2.2583 2.0986
C 0.7469 0.3413 -0.9471
C 1.7977 -0.0767 0.0727
C -1.6713 0.8368 -1.2661
H -1.4435 3.7694 -1.6417
H 1.2586 -2.1646 0.1190
C -0.0198 -1.1110 1.4472
H -1.8758 -0.6089 0.8698
H 2.0476 -1.6071 1.5979

**O/N=C/[C@@H]1CCC[C@@H](S[C@H]2CCCSC2)C1, C12H21NOS2**

Rotational constants (GHz): 1.001, 0.165, 0.156

37
O/N=C/[C@@H]1CCC[C@@H](S[C@H]2CCCSC2)C1
H 0.1137 0.8248 -3.2335
H -1.6032 0.5513 -1.4754
C -1.8144 -1.5769 -1.6660
H 1.3006 2.2308 0.3241
H 2.4211 0.1181 1.2426
C 1.8549 0.2199 2.1767
H -1.2091 -2.4328 -1.9706
O 3.3092 -1.5386 4.9989
H 0.1544 -0.9116 -3.4870
H 3.7042 0.1510 3.4314
H -3.3252 -1.0847 -4.9780
H 1.0550 1.8338 3.3435
H 2.8989 -2.2498 5.4950
H -1.9384 -2.0793 -4.5351
C 0.7366 2.2838 1.2578
C -0.4979 -0.0774 -3.2081
H -1.2114 0.2035 -5.2130
C 0.5421 -0.5441 2.0436
S -3.3190 -1.5091 -2.6659
C 1.5811 1.7136 2.3912
S 0.4595 -0.3719 -0.6892
H 0.5194 3.3359 1.4450
H -0.0114 -0.4494 2.9815
H -1.1769 1.6398 1.9980
C -2.5191 -1.1980 -4.2547
H -1.1444 1.9041 0.2620
C -1.6355 0.0390 -4.2197
N 2.3302 -1.2403 4.0352
H 0.7318 -1.6053 1.8897
H -2.1437 -1.7463 -0.6419
H 2.5239 2.2579 2.4754
H -1.2787 -0.5179 0.9205
H -2.2514 0.9081 -3.9797
C -0.3243 0.0106 0.9144
C -0.5661 1.5086 1.0985
C -0.9919 -0.3008 -1.7814
C 2.7254 -0.3007 3.2742